Calculated positions (Å), relaxed molecules. Atoms in no particular order

24
C8H12O3S
S 0.527 -1.181 -1.631
C -1.025 0.791 -0.584
H -2.928 0.463 0.217
O -0.416 -0.615 1.952
C 1.275 2.839 0.400
C -1.463 -0.737 1.347
H -3.420 -1.456 1.835
H -1.391 1.469 -1.345
H -2.500 -2.461 0.715
H 0.873 0.256 0.279
H 2.842 -0.741 -1.300
H -2.073 -2.457 2.445
O 1.156 1.324 -1.480
H 1.670 3.781 0.746
H 0.682 2.250 1.082
C -2.427 -1.853 1.616
C 2.178 -1.565 -1.043
C 0.412 0.424 -0.693
H 2.132 3.080 -1.525
C 1.547 2.472 -0.851
H 2.495 -2.477 -1.540
C -1.872 0.237 0.289
O -0.398 -2.130 -0.965
H 2.123 -1.716 0.034

Bonds of each atom but hydrogen, with their lengths:
S1: C17 1.794, C18 1.863, O23 1.483
C2: H8 1.083, C18 1.487, C22 1.337
O4: C6 1.215
C5: H14 1.078, H15 1.079, C20 1.332
C6: O4 1.215, C16 1.499, C22 1.495
O13: C18 1.408, C20 1.366
C16: C6 1.499, H7 1.092, H9 1.089, H12 1.085
C17: S1 1.794, H11 1.089, H21 1.086, H24 1.089
C18: S1 1.863, C2 1.487, H10 1.089, O13 1.408
C20: C5 1.332, O13 1.366, H19 1.080
C22: C2 1.337, H3 1.082, C6 1.495
O23: S1 1.483

Double bonds: S1=O23, C2=C22, O4=C6, C5=C20

SMILES: C=CO[C@@H](/C=C\C(C)=O)[S@@](C)=O

Atoms in the order of the SMILES: C5, C20, O13, C18, C2, C22, C6, C16, O4, S1, C17, O23

23
C10H10O3
C 0.406 0.120 1.695
H -0.072 -0.771 2.104
H -1.741 -0.986 0.431
O 0.345 -2.784 0.742
C 1.092 -2.396 -0.118
H 2.854 -1.242 -0.416
C -0.204 2.016 0.162
H 1.350 -0.479 -0.938
H -3.129 0.011 -1.355
H -0.767 3.578 -1.192
H 0.887 -3.948 -1.129
O 2.785 -0.051 1.751
C -0.471 0.727 0.631
H 0.595 0.820 2.505
H 0.613 2.579 0.593
C -1.530 0.013 0.073
O 1.383 -3.124 -1.211
C 1.814 -1.076 -0.148
H -2.644 2.295 -2.174
C -0.982 2.578 -0.843
C -2.036 1.858 -1.395
C -2.309 0.574 -0.934
C 1.760 -0.314 1.166

Bonds of each atom but hydrogen, with their lengths:
C1: H2 1.091, C13 1.507, H14 1.087, C23 1.517
O4: C5 1.203
C5: O4 1.203, O17 1.345, C18 1.505
C7: C13 1.397, H15 1.082, C20 1.390
O12: C23 1.209
C13: C1 1.507, C7 1.397, C16 1.394
C16: H3 1.082, C13 1.394, C22 1.391
O17: C5 1.345, H11 0.965
C18: C5 1.505, H6 1.087, H8 1.094, C23 1.520
C20: C7 1.390, H10 1.081, C21 1.391
C21: H19 1.080, C20 1.391, C22 1.391
C22: H9 1.080, C16 1.391, C21 1.391
C23: C1 1.517, O12 1.209, C18 1.520

Double bonds: O4=C5, O12=C23
Aromatic bonds: C7:C13, C7:C20, C13:C16, C16:C22, C20:C21, C21:C22

SMILES: O=C(O)CC(=O)Cc1ccccc1

Atoms in the order of the SMILES: O4, C5, O17, C18, C23, O12, C1, C13, C16, C22, C21, C20, C7